**Binding of pairs of molecules (calculated, isolated molecules, best geometry found, against the relaxed molecules far apart, machine-learned potential, ±0.4 kJ/mol)**

pair,binding energy (kJ/mol)
Br with O=CC=O,16.1
C[C@@H]1O[C@@H]1CN with FC(F)F,15.0
CCCC with C1=CCC=C1,13.0
O with c1ccc2[nH]ccc2c1,21.9
C/C=C/[C@@H](O)Cl with c1ccccc1,23.6
C[C@@H](C[SiH3])N=O with Nc1ccccc1,26.1